Conformers, computed (gas phase, atoms numbered as in the SMILES, hydrogens last, machine-learned potential, ±0.1 kcal/mol):

c1nc2c(o1)C[C@H]1CCCC[C@@H]1C2:

| conformer | shape | relative energy (kcal/mol) |
| --- | --- | --- |
| 1 | C6 on C7 equatorial; C13 on C12 equatorial | 0.00 |
| 2 | differs in other angles | 6.03 |
| 3 | differs in other angles | 7.76 |

c1nc2c(o1)C[C@H]1CCSC[C@H]21:

| conformer | shape | relative energy (kcal/mol) |
| --- | --- | --- |
| 1 | C6 on C7 equatorial; C3 on C12 equatorial | 0.00 |
| 2 | differs in other angles | 3.77 |

c1nc2c(o1)C[C@H]1CCSC[C@@H]21:

| conformer | shape | relative energy (kcal/mol) |
| --- | --- | --- |
| 1 | differs in other angles | 0.00 |
| 2 | differs in other angles | 1.22 |
| 3 | differs in other angles | 1.44 |

c1nc2c(o1)CCOCC2:

| conformer | shape | relative energy (kcal/mol) |
| --- | --- | --- |
| 1 | differs in other angles | 0.00 |
| 2 | differs in other angles | 3.43 |

c1nc2c(o1)CNCN2:

| conformer | shape | relative energy (kcal/mol) |
| --- | --- | --- |
| 1 | differs in other angles | 0.00 |
| 2 | differs in other angles | 3.60 |

c1nc2c(o1)CO[C@H]1CCCC[C@H]21:

| conformer | shape | relative energy (kcal/mol) |
| --- | --- | --- |
| 1 | O7 on C8 equatorial; C3 on C13 equatorial | 0.00 |
| 2 | differs in other angles | 5.59 |